Conformers, calculated (isolated molecules, atoms numbered as in the SMILES, hydrogens last, ±0.4 kJ/mol)

**O=C1O[C@@H](Br)C[C@H]1C(F)(F)F**

conformer: shape | ΔE (kJ/mol)
1: C6-C7-C8-F9 61° | 0.0
2: C6-C7-C8-F9 -175° | 0.3

**O=C1O[C@@H](Br)C[C@@H]1C1CC1**

1: C6-C7-C8-C9 87° | 0.0
2: C6-C7-C8-C9 -39° | 2.9
3: C6-C7-C8-C9 -86° | 9.3
4: C6-C7-C8-C9 163° | 11.5
5: C6-C7-C8-C9 47° | 13.2

**O=C1O[C@@H](Br)C[C@H]1C1CC1**

1: C6-C7-C8-C9 -90° | 0.0
2: C6-C7-C8-C9 167° | 2.6
3: C6-C7-C8-C9 -87° | 6.0
4: C6-C7-C8-C9 39° | 8.0

**O=C1O[C@@H](Br)C[C@@H]1S**

1: C6-C7-S8-H13 -158° | 0.0
2: C6-C7-S8-H13 65° | 5.7
3: C6-C7-S8-H13 -164° | 6.4
4: C6-C7-S8-H13 59° | 14.9

**O=C1O[C@@H](Br)C[C@@H]1[N+](=O)[O-]**

1: C6-C7-N8-O9 134° | 0.0
2: C6-C7-N8-O9 134° | 6.0

**O=C1O[C@@H](Br)C[C@H]1[N+](=O)[O-]**

1: C6-C7-N8-O9 45° | 0.0
2: C6-C7-N8-O9 -113° | 2.0